Bonds broken and formed, computed (isolated molecules, 298.15 K, bond dissociation enthalpies in kcal/mol, ±0.5 kcal/mol):

CCCOC(=O)CF + C (methane) -> CCCOC(=O)CC + F (hydrogen fluoride); broken C-F in CCCOC(=O)CF 104.6, C-H in C (methane) 104.7; formed C-C in CCCOC(=O)CC 86.8, F-H in F (hydrogen fluoride) 136.3; ΔH 209.3 - 223.1 = -13.8 kcal/mol

CCCOC(=O)CO + C (methane) -> CCCCOC(=O)CO + [H][H] (hydrogen); broken C-H in CCCOC(=O)CO 101.9, C-H in C (methane) 104.7; formed C-C in CCCCOC(=O)CO 89.6, H-H in [H][H] (hydrogen) 104.1; ΔH 206.6 - 193.7 = 12.9 kcal/mol